# Conformers, calculated (isolated molecules, atoms numbered as in the SMILES, hydrogens last, ±0.004 eV)

## NC(=O)C(=O)N1CCCO[C@@H]2NC[C@]21Nc1cccc(S)c1

{"conformer": "1", "shape": "H23-N1-C2-O3 -7°; N1-C2-C4-O5 -23°; C2-C4-N6-C7 -4°; C13-C14-N15-C16 48°; C14-N15-C16-C17 -156°; hydrogen bond N15-H···O10 2.15 Å", "relative_energy_ev": 0.000}
{"conformer": "2", "shape": "H23-N1-C2-O3 -166°; N1-C2-C4-O5 -30°; C2-C4-N6-C7 -19°; C13-C14-N15-C16 63°; C14-N15-C16-C17 -167°", "relative_energy_ev": 0.033}
{"conformer": "3", "shape": "H23-N1-C2-O3 -7°; N1-C2-C4-O5 -23°; C2-C4-N6-C7 -4°; C13-C14-N15-C16 46°; C14-N15-C16-C17 30°; hydrogen bond N15-H···O10 2.14 Å", "relative_energy_ev": 0.035}
{"conformer": "4", "shape": "H23-N1-C2-O3 -9°; N1-C2-C4-O5 -28°; C2-C4-N6-C7 -19°; C13-C14-N15-C16 60°; C14-N15-C16-C17 19°", "relative_energy_ev": 0.054}

## C[S@@](=O)C(=O)C(=O)c1ccco1

{"conformer": "1", "shape": "C1-S2-C4-O5 -112°; S2-C4-C6-O7 -1°; C4-C6-C8-C9 0°", "relative_energy_ev": 0.000}
{"conformer": "2", "shape": "C1-S2-C4-O5 69°; S2-C4-C6-O7 103°; C4-C6-C8-C9 178°", "relative_energy_ev": 0.066}
{"conformer": "3", "shape": "C1-S2-C4-O5 57°; S2-C4-C6-O7 -89°; C4-C6-C8-C9 179°", "relative_energy_ev": 0.070}
{"conformer": "4", "shape": "C1-S2-C4-O5 88°; S2-C4-C6-O7 70°; C4-C6-C8-C9 0°", "relative_energy_ev": 0.087}

## O=Cn1nnnc1C(F)(F)Cl

{"conformer": "1", "shape": "O1-C2-N3-N4 178°; N6-C7-C8-F9 9°", "relative_energy_ev": 0.000}
{"conformer": "2", "shape": "O1-C2-N3-N4 -179°; N6-C7-C8-F9 121°", "relative_energy_ev": 0.020}
{"conformer": "3", "shape": "O1-C2-N3-N4 -1°; N6-C7-C8-F9 11°", "relative_energy_ev": 0.104}
{"conformer": "4", "shape": "O1-C2-N3-N4 0°; N6-C7-C8-F9 122°", "relative_energy_ev": 0.111}